Conformers of CO[C@@H]1NC[C@@]1(CO)C(=O)N[C@@H]1N[C@H]2CSS[C@H]2[C@@H]1B(O)O, computed (gas phase, atoms numbered as in the SMILES, hydrogens last, from a machine-learned potential, ±0.4 kJ/mol)

conformer: shape, relative energy (kJ/mol)
1: C1-O2-C3-N4 -78°; C5-C6-C7-O8 -162°; C6-C7-O8-H32 62°; C5-C6-C9-O10 19°; C6-C9-N11-C12 -177°; hydrogen bond O8-H···O2 2.02 Å; hydrogen bond N11-H···O8 1.95 Å; hydrogen bond O21-H···N13 1.97 Å, 0.00
2: C1-O2-C3-N4 -167°; C5-C6-C7-O8 -174°; C6-C7-O8-H32 -62°; C5-C6-C9-O10 -131°; C6-C9-N11-C12 -178°; hydrogen bond O8-H···O10 1.99 Å; hydrogen bond N11-H···N4 2.12 Å, 20.15
3: C1-O2-C3-N4 -72°; C5-C6-C7-O8 74°; C6-C7-O8-H32 -161°; C5-C6-C9-O10 138°; C6-C9-N11-C12 -160°; hydrogen bond O21-H···O8 2.04 Å, 22.12
4: C1-O2-C3-N4 -68°; C5-C6-C7-O8 75°; C6-C7-O8-H32 11°; C5-C6-C9-O10 -49°; C6-C9-N11-C12 176°; hydrogen bond O8-H···O10 2.02 Å; hydrogen bond O21-H···O8 2.20 Å, 23.08
5: C1-O2-C3-N4 -160°; C5-C6-C7-O8 -42°; C6-C7-O8-H32 -65°; C5-C6-C9-O10 40°; C6-C9-N11-C12 179°; hydrogen bond O8-H···O2 2.01 Å; hydrogen bond O21-H···O10 2.03 Å, 30.25